Bond lengths and angles (computed, gas phase, atoms numbered as in the SMILES, hydrogens last)

C[C@@]1(F)CC[C@@H](F)CC[C@H](Cl)[C@H]1CSc1cccc2ncccc12

bond      length (Å)
C1-C2     1.515
C2-F3     1.414
C2-C4     1.526
C4-C5     1.530
C5-C6     1.518
C6-F7     1.405
C6-C8     1.517
C8-C9     1.533
C9-C10    1.524
C10-Cl11  1.809
C10-C12   1.529
C12-C13   1.542
C13-S14   1.821
S14-C15   1.771
C15:C16   1.376
C16:C17   1.413
C17:C18   1.369
C18:C19   1.416
C19:N20   1.364
N20:C21   1.313
C21:C22   1.412
C22:C23   1.368
C23:C24   1.413
C12-C2    1.543
C24:C15   1.427
C24:C19   1.418

angle        value (degrees)
C1-C2-F3     106.7
C1-C2-C4     110.5
C1-C2-C12    113.4
F3-C2-C4     104.2
F3-C2-C12    104.2
C4-C2-C12    116.8
C2-C4-C5     116.3
C4-C5-C6     115.3
C5-C6-F7     107.1
C5-C6-C8     119.4
F7-C6-C8     107.1
C6-C8-C9     115.7
C8-C9-C10    114.5
C9-C10-Cl11  106.9

C[C@@]1(F)CC[C@H](F)CC[C@@H](Cl)[C@@H]1CSc1cccc2ncccc12

bond      length (Å)
C1-C2     1.521
C2-F3     1.406
C2-C4     1.536
C4-C5     1.534
C5-C6     1.522
C6-F7     1.398
C6-C8     1.515
C8-C9     1.526
C9-C10    1.524
C10-Cl11  1.804
C10-C12   1.551
C12-C13   1.527
C13-S14   1.823
S14-C15   1.772
C15:C16   1.376
C16:C17   1.413
C17:C18   1.369
C18:C19   1.416
C19:N20   1.364
N20:C21   1.313
C21:C22   1.413
C22:C23   1.368
C23:C24   1.414
C12-C2    1.546
C24:C15   1.429
C24:C19   1.419

angle        value (degrees)
C1-C2-F3     106.5
C1-C2-C4     107.8
C1-C2-C12    112.6
F3-C2-C4     106.9
F3-C2-C12    107.7
C4-C2-C12    114.8
C2-C4-C5     119.5
C4-C5-C6     115.4
C5-C6-F7     107.0
C5-C6-C8     118.5
F7-C6-C8     108.3
C6-C8-C9     116.8
C8-C9-C10    115.0
C9-C10-Cl11  107.1

C[C@@]1(F)CC[C@@H](NN)[C@H]2CNCC[C@@]21S(C)(=O)=O

bond     length (Å)
C1-C2    1.515
C2-F3    1.413
C2-C4    1.523
C4-C5    1.526
C5-C6    1.524
C6-N7    1.460
N7-N8    1.431
C6-C9    1.525
C9-C10   1.527
C10-N11  1.461
N11-C12  1.461
C12-C13  1.523
C13-C14  1.548
C14-S15  1.861
S15-C16  1.772
S15=O17  1.438
S15=O18  1.440
C14-C2   1.561
C14-C9   1.552

angle      value (degrees)
C1-C2-F3   104.9
C1-C2-C4   112.8
C1-C2-C14  115.2
F3-C2-C4   104.9
F3-C2-C14  104.9
C4-C2-C14  112.9
C2-C4-C5   113.5
C4-C5-C6   112.6
C5-C6-N7   110.7
C5-C6-C9   109.6
N7-C6-C9   112.2
C6-N7-N8   109.4
C6-C9-C10  114.4
C6-C9-C14  116.0

C[C@@]1(F)CC[C@H](NN)[C@@H]2CNCC[C@@]21S(C)(=O)=O

bond     length (Å)
C1-C2    1.523
C2-F3    1.411
C2-C4    1.521
C4-C5    1.520
C5-C6    1.520
C6-N7    1.463
N7-N8    1.433
C6-C9    1.548
C9-C10   1.533
C10-N11  1.466
N11-C12  1.466
C12-C13  1.529
C13-C14  1.541
C14-S15  1.847
S15-C16  1.771
S15=O17  1.439
S15=O18  1.437
C14-C2   1.563
C14-C9   1.555

angle      value (degrees)
C1-C2-F3   106.3
C1-C2-C4   108.9
C1-C2-C14  116.8
F3-C2-C4   106.4
F3-C2-C14  106.9
C4-C2-C14  111.0
C2-C4-C5   111.1
C4-C5-C6   109.1
C5-C6-N7   107.8
C5-C6-C9   111.9
N7-C6-C9   113.4
C6-N7-N8   108.8
C6-C9-C10  111.5
C6-C9-C14  114.6

C[C@@]1(F)CC[C@@H](S)CC[C@@H]1CSc1cnncn1

bond     length (Å)
C1-C2    1.518
C2-F3    1.414
C2-C4    1.527
C4-C5    1.527
C5-C6    1.529
C6-S7    1.824
C6-C8    1.525
C8-C9    1.525
C9-C10   1.534
C10-C11  1.533
C11-S12  1.807
S12-C13  1.742
C13:C14  1.412
C14:N15  1.315
N15:N16  1.346
N16:C17  1.320
C17:N18  1.345
C10-C2   1.545
N18:C13  1.321

angle       value (degrees)
C1-C2-F3    105.3
C1-C2-C4    108.4
C1-C2-C10   114.6
F3-C2-C4    107.0
F3-C2-C10   107.5
C4-C2-C10   113.5
C2-C4-C5    119.6
C4-C5-C6    115.8
C5-C6-S7    111.2
C5-C6-C8    111.8
S7-C6-C8    110.1
C6-C8-C9    116.0
C8-C9-C10   117.9
C9-C10-C11  108.8

C[C@@]1(F)CC[C@H](S)CC[C@@H]1CSc1cnncn1

bond     length (Å)
C1-C2    1.516
C2-F3    1.410
C2-C4    1.522
C4-C5    1.529
C5-C6    1.530
C6-S7    1.828
C6-C8    1.528
C8-C9    1.528
C9-C10   1.534
C10-C11  1.531
C11-S12  1.810
S12-C13  1.741
C13:C14  1.412
C14:N15  1.315
N15:N16  1.346
N16:C17  1.321
C17:N18  1.344
C10-C2   1.538
N18:C13  1.320

angle       value (degrees)
C1-C2-F3    106.7
C1-C2-C4    111.4
C1-C2-C10   111.6
F3-C2-C4    105.2
F3-C2-C10   107.1
C4-C2-C10   114.3
C2-C4-C5    115.7
C4-C5-C6    115.3
C5-C6-S7    112.7
C5-C6-C8    114.6
S7-C6-C8    107.1
C6-C8-C9    116.2
C8-C9-C10   113.5
C9-C10-C11  110.8